## Calculated bonds broken and formed (gas phase, 298.15 K, bond dissociation enthalpies in kJ/mol, ±2 kJ/mol)

N#Cc1ccc(C(O)Cc2ccc(F)cc2)cc1 + hydrogen peroxide, OO -> OC(O)Cc1ccc(F)cc1 + N#Cc1ccc(O)cc1
Broken: C-C in N#Cc1ccc(C(O)Cc2ccc(F)cc2)cc1 421.1, O-O in hydrogen peroxide, OO 209.5
Formed: C-O in OC(O)Cc1ccc(F)cc1 420.1, C-O in N#Cc1ccc(O)cc1 470.7
ΔH = 630.6 - 890.8 = -260.2 kJ/mol

NC(=O)C(O)C[N+](=O)[O-] + hydrogen bromide, Br -> NC(=O)C(O)CBr + O=[NH+][O-]
Broken: C-N in NC(=O)C(O)C[N+](=O)[O-] 264.2, Br-H in hydrogen bromide, Br 364.7
Formed: C-Br in NC(=O)C(O)CBr 302.7, N-H in O=[NH+][O-] 294.5
ΔH = 628.9 - 597.2 = 31.7 kJ/mol

NC(=O)CC(N)O + hydrogen sulfide, S -> NC(O)S + acetamide, CC(N)=O
Broken: C-C in NC(=O)CC(N)O 363.3, S-H in hydrogen sulfide, S 380.5
Formed: C-S in NC(O)S 298.7, C-H in acetamide, CC(N)=O 412.2
ΔH = 743.8 - 710.9 = 32.9 kJ/mol

NC(=O)CC(O)c1ccc(F)cc1 + hydrogen, [H][H] -> OCc1ccc(F)cc1 + acetamide, CC(N)=O
Broken: C-C in NC(=O)CC(O)c1ccc(F)cc1 314.9, H-H in hydrogen, [H][H] 435.4
Formed: C-H in OCc1ccc(F)cc1 346.3, C-H in acetamide, CC(N)=O 412.2
ΔH = 750.3 - 758.5 = -8.2 kJ/mol

NC(O)CBr + hydrogen sulfide, S -> SCBr + NCO
Broken: C-C in NC(O)CBr 369.1, S-H in hydrogen sulfide, S 380.5
Formed: C-S in SCBr 302.5, C-H in NCO 395.9
ΔH = 749.6 - 698.4 = 51.2 kJ/mol

NC(O)CCO + hydrogen bromide, Br -> NBr + OCCCO
Broken: N-C in NC(O)CCO 368.7, Br-H in hydrogen bromide, Br 364.7
Formed: N-Br in NBr 217.8, C-H in OCCCO 391.1
ΔH = 733.4 - 608.9 = 124.5 kJ/mol

NC(O)CCc1ccccc1 + hydrogen chloride, Cl -> NC(O)Cl + ethylbenzene, CCc1ccccc1
Broken: C-C in NC(O)CCc1ccccc1 366.9, Cl-H in hydrogen chloride, Cl 431.1
Formed: C-Cl in NC(O)Cl 352.9, C-H in ethylbenzene, CCc1ccccc1 425.8
ΔH = 798.0 - 778.7 = 19.3 kJ/mol

NCC(O)CF + chloromethane, CCl -> CC(O)CF + NCCl
Broken: C-C in NCC(O)CF 338.8, C-Cl in chloromethane, CCl 349.7
Formed: C-C in CC(O)CF 367.1, C-Cl in NCCl 342.8
ΔH = 688.5 - 709.9 = -21.4 kJ/mol